Computed bond lengths and angles (isolated molecules, atoms numbered as in the SMILES, hydrogens last):

CCc1nccc(C(F)(F)F)n1:

| bond | length (Å) |
| --- | --- |
| C1-C2 | 1.528 |
| C2-C3 | 1.495 |
| C3:N4 | 1.342 |
| N4:C5 | 1.329 |
| C5:C6 | 1.390 |
| C6:C7 | 1.381 |
| C7-C8 | 1.512 |
| C8-F9 | 1.337 |
| C8-F10 | 1.331 |
| C8-F11 | 1.331 |
| C7:N12 | 1.330 |
| N12:C3 | 1.335 |

| angle | value (degrees) |
| --- | --- |
| C1-C2-C3 | 110.3 |
| C2-C3-N4 | 117.1 |
| C2-C3-N12 | 117.5 |
| N4-C3-N12 | 125.3 |
| C3-N4-C5 | 116.8 |
| N4-C5-C6 | 122.7 |
| C5-C6-C7 | 115.4 |
| C6-C7-C8 | 121.8 |
| C6-C7-N12 | 123.4 |
| C8-C7-N12 | 114.8 |
| C7-C8-F9 | 111.2 |
| C7-C8-F10 | 111.2 |
| C7-C8-F11 | 111.2 |
| F9-C8-F10 | 107.6 |

NCc1cc2c(cn1)CCO2:

| bond | length (Å) |
| --- | --- |
| N1-C2 | 1.457 |
| C2-C3 | 1.512 |
| C3:C4 | 1.396 |
| C4:C5 | 1.382 |
| C5:C6 | 1.387 |
| C6:C7 | 1.381 |
| C7:N8 | 1.339 |
| C6-C9 | 1.504 |
| C9-C10 | 1.538 |
| C10-O11 | 1.451 |
| N8:C3 | 1.339 |
| O11-C5 | 1.351 |

| angle | value (degrees) |
| --- | --- |
| N1-C2-C3 | 114.8 |
| C2-C3-C4 | 120.8 |
| C2-C3-N8 | 115.4 |
| C4-C3-N8 | 123.8 |
| C3-C4-C5 | 116.3 |
| C4-C5-C6 | 121.0 |
| C4-C5-O11 | 125.5 |
| C6-C5-O11 | 113.6 |
| C5-C6-C7 | 118.1 |
| C5-C6-C9 | 108.2 |
| C7-C6-C9 | 133.7 |
| C6-C7-N8 | 122.5 |
| C7-N8-C3 | 118.3 |
| C6-C9-C10 | 100.9 |

CNC[P@](C)Sc1nnc([P@](C)CNC(C)=O)[nH]1:

| bond | length (Å) |
| --- | --- |
| C1-N2 | 1.462 |
| N2-C3 | 1.459 |
| C3-P4 | 1.849 |
| P4-C5 | 1.828 |
| P4-S6 | 2.109 |
| S6-C7 | 1.753 |
| C7:N8 | 1.318 |
| N8:N9 | 1.376 |
| N9:C10 | 1.320 |
| C10-P11 | 1.819 |
| P11-C12 | 1.830 |
| P11-C13 | 1.862 |
| C13-N14 | 1.448 |
| N14-C15 | 1.358 |
| C15-C16 | 1.507 |
| C15=O17 | 1.227 |
| C10:N18 | 1.362 |
| N18:C7 | 1.358 |

| angle | value (degrees) |
| --- | --- |
| C1-N2-C3 | 111.1 |
| N2-C3-P4 | 119.3 |
| C3-P4-C5 | 102.1 |
| C3-P4-S6 | 106.9 |
| C5-P4-S6 | 102.3 |
| P4-S6-C7 | 108.6 |
| S6-C7-N8 | 123.8 |
| S6-C7-N18 | 125.0 |
| N8-C7-N18 | 110.8 |
| C7-N8-N9 | 106.7 |
| N8-N9-C10 | 107.7 |
| N9-C10-P11 | 126.2 |
| N9-C10-N18 | 109.8 |
| P11-C10-N18 | 123.8 |

CNC[P@](C)Sc1nnc([P@@](C)CNC(C)=O)[nH]1:

| bond | length (Å) |
| --- | --- |
| C1-N2 | 1.464 |
| N2-C3 | 1.461 |
| C3-P4 | 1.855 |
| P4-C5 | 1.833 |
| P4-S6 | 2.109 |
| S6-C7 | 1.751 |
| C7:N8 | 1.313 |
| N8:N9 | 1.378 |
| N9:C10 | 1.321 |
| C10-P11 | 1.824 |
| P11-C12 | 1.837 |
| P11-C13 | 1.853 |
| C13-N14 | 1.440 |
| N14-C15 | 1.357 |
| C15-C16 | 1.509 |
| C15=O17 | 1.222 |
| C10:N18 | 1.362 |
| N18:C7 | 1.358 |

| angle | value (degrees) |
| --- | --- |
| C1-N2-C3 | 111.7 |
| N2-C3-P4 | 118.4 |
| C3-P4-C5 | 101.8 |
| C3-P4-S6 | 106.0 |
| C5-P4-S6 | 103.3 |
| P4-S6-C7 | 107.7 |
| S6-C7-N8 | 123.7 |
| S6-C7-N18 | 125.3 |
| N8-C7-N18 | 110.9 |
| C7-N8-N9 | 106.4 |
| N8-N9-C10 | 108.1 |
| N9-C10-P11 | 127.8 |
| N9-C10-N18 | 109.3 |
| P11-C10-N18 | 122.9 |

CC(C)(C)c1cc(Br)[nH]n1:

| bond | length (Å) |
| --- | --- |
| C1-C2 | 1.525 |
| C2-C3 | 1.531 |
| C2-C4 | 1.531 |
| C2-C5 | 1.506 |
| C5:C6 | 1.418 |
| C6:C7 | 1.371 |
| C7-Br8 | 1.859 |
| C7:N9 | 1.348 |
| N9:N10 | 1.348 |
| N10:C5 | 1.330 |

| angle | value (degrees) |
| --- | --- |
| C1-C2-C3 | 109.5 |
| C1-C2-C4 | 109.5 |
| C1-C2-C5 | 110.5 |
| C3-C2-C4 | 109.3 |
| C3-C2-C5 | 109.0 |
| C4-C2-C5 | 109.0 |
| C2-C5-C6 | 127.1 |
| C2-C5-N10 | 121.6 |
| C6-C5-N10 | 111.3 |
| C5-C6-C7 | 104.1 |
| C6-C7-Br8 | 131.2 |
| C6-C7-N9 | 107.5 |
| Br8-C7-N9 | 121.3 |
| C7-N9-N10 | 112.1 |

COCCCCc1ccncc1:

| bond | length (Å) |
| --- | --- |
| C1-O2 | 1.407 |
| O2-C3 | 1.412 |
| C3-C4 | 1.512 |
| C4-C5 | 1.522 |
| C5-C6 | 1.531 |
| C6-C7 | 1.502 |
| C7:C8 | 1.394 |
| C8:C9 | 1.388 |
| C9:N10 | 1.337 |
| N10:C11 | 1.334 |
| C11:C12 | 1.391 |
| C12:C7 | 1.391 |

| angle | value (degrees) |
| --- | --- |
| C1-O2-C3 | 111.6 |
| O2-C3-C4 | 108.8 |
| C3-C4-C5 | 112.5 |
| C4-C5-C6 | 112.9 |
| C5-C6-C7 | 112.6 |
| C6-C7-C8 | 121.1 |
| C6-C7-C12 | 122.1 |
| C8-C7-C12 | 116.8 |
| C7-C8-C9 | 119.5 |
| C8-C9-N10 | 123.9 |
| C9-N10-C11 | 116.4 |
| N10-C11-C12 | 123.9 |
| C11-C12-C7 | 119.5 |